# Calculated geometry and vibrations (isolated molecules, Å, at the energy minimum)

## CSc1cc([C@](O)(c2cccc(F)c2)C(C)C)nc(C#N)n1, C16H16FN3OS

38
CSc1cc([C@](O)(c2cccc(F)c2)C(C)C)nc(C#N)n1 C16H16FN3OS
H 1.34 -0.80 -2.78
C 2.16 0.75 1.99
C 0.26 -2.64 -2.90
S -3.65 1.26 1.36
C 0.63 -1.46 -0.85
H 3.67 -1.12 0.65
C 0.79 -1.55 -2.23
C -4.47 2.84 1.12
C 2.85 -1.53 1.22
H -1.39 -0.43 0.98
H 2.54 -2.47 0.75
H 0.88 -0.95 1.86
H -5.45 2.73 1.57
C -0.58 -3.55 -0.87
N -1.87 2.76 0.06
N -0.18 5.24 -1.55
H -4.58 3.06 0.06
H -1.10 -4.33 -0.33
C -0.43 -3.65 -2.25
C -0.06 -2.47 -0.18
C 0.04 0.80 -0.05
C -0.68 2.90 -0.50
C -1.17 0.54 0.56
H -3.92 3.64 1.61
O 2.22 0.33 -0.90
C 1.18 -0.22 -0.14
C 1.70 -0.53 1.29
H 2.96 1.22 1.42
H -0.83 -4.48 -2.81
H 3.20 -1.75 2.23
C -2.12 1.56 0.60
H -0.17 -2.43 0.90
F 0.42 -2.72 -4.23
N 0.30 2.00 -0.58
H 2.55 0.50 2.98
C -0.40 4.20 -1.08
H 1.35 1.47 2.11
H 1.99 1.25 -1.07

Frequencies (harmonic, cm-1): 14, 24, 48, 72, 85, 89, 109, 123, 131, 155, 173, 185, 206, 214, 225, 238, 245, 271, 290, 303, 317, 345, 380, 381, 424, 427, 450, 459, 488, 504, 525, 539, 585, 600, 625, 647, 672, 687, 718, 736, 777, 797, 801, 849, 884, 892, 910, 915, 921, 936, 974, 984, 989, 994, 1004, 1013, 1020, 1039, 1060, 1096, 1141, 1151, 1174, 1182, 1191, 1217, 1248, 1281, 1298, 1319, 1336, 1346, 1360, 1364, 1377, 1403, 1417, 1422, 1440, 1466, 1474, 1480, 1494, 1500, 1512, 1522, 1523, 1556, 1611, 1639, 1658, 2296, 3038, 3040, 3045, 3067, 3112, 3120, 3125, 3132, 3166, 3174, 3190, 3205, 3215, 3220, 3231, 3675
Zero-point energy: 184.0 kcal/mol
Entropy at 298.15 K (vibrations below 60 cm^-1 counted as 60): 628.0 J/(mol K)
Rotational constants (GHz): 0.329, 0.172, 0.158

## CSc1cc(C)c(C)cc1[N+](=O)[O-], C9H11NO2S

24
CSc1cc(C)c(C)cc1[N+](=O)[O-] C9H11NO2S
H 2.91 1.32 -1.76
H -1.10 -2.41 0.04
O 1.16 -3.46 0.56
H -3.29 -1.54 0.20
H 4.52 0.67 -1.39
C 3.45 0.47 -1.36
H 3.23 -0.43 -1.93
H -2.45 2.06 1.54
H -2.47 2.31 -0.20
H 0.89 2.04 0.61
O 2.36 -2.44 -0.94
C 0.68 -1.26 0.11
H -3.44 -0.15 1.27
C -0.95 0.95 0.47
C -1.53 -0.32 0.31
H -3.49 0.08 -0.47
S 3.04 0.23 0.38
C -0.69 -1.42 0.15
N 1.47 -2.48 -0.10
C -1.81 2.16 0.66
C 1.29 -0.02 0.27
C 0.44 1.07 0.46
C -3.02 -0.50 0.33
H -1.21 3.06 0.78

Frequencies (harmonic, cm-1): 49, 73, 84, 117, 130, 162, 172, 183, 191, 228, 250, 297, 313, 354, 405, 421, 463, 546, 589, 632, 676, 720, 727, 761, 786, 840, 904, 909, 980, 997, 1004, 1018, 1035, 1049, 1073, 1165, 1194, 1265, 1280, 1312, 1348, 1386, 1408, 1420, 1426, 1471, 1485, 1495, 1496, 1500, 1501, 1520, 1584, 1609, 1652, 3038, 3039, 3054, 3099, 3102, 3135, 3136, 3145, 3169, 3184, 3202
Zero-point energy: 117.2 kcal/mol
Entropy at 298.15 K (vibrations below 60 cm^-1 counted as 60): 483.9 J/(mol K)
Rotational constants (GHz): 1.014, 0.561, 0.390

## CSc1cc(C)c([Si](C)(C)CO)nn1, C9H16N2OSSi

30
CSc1cc(C)c([Si](C)(C)CO)nn1 C9H16N2OSSi
H -3.14 -3.63 -1.08
C -0.16 1.12 2.40
C 2.92 0.62 1.01
C -0.70 0.23 1.32
H -3.97 -2.24 -1.80
N -0.47 -0.77 -0.85
H -4.91 -3.49 -0.94
H 0.20 2.07 2.00
H -0.93 1.32 3.15
C -3.97 -2.94 -0.98
H 3.19 0.34 -2.26
C 2.29 -0.14 -1.89
Si 1.68 0.80 -0.37
H 3.93 0.81 0.62
H 2.35 3.08 -1.05
C 0.02 0.02 0.11
C -1.89 -0.42 1.46
H 0.94 3.16 0.01
H 2.91 -0.38 1.43
H 2.57 -1.16 -1.62
H 0.76 2.67 -1.68
C -2.33 -1.24 0.41
H 0.68 0.64 2.91
H -2.50 -0.30 2.35
N -1.65 -1.41 -0.71
S -3.86 -2.07 0.59
H 2.75 1.33 1.82
H 0.53 -0.51 -2.58
O 1.34 -0.13 -2.95
C 1.40 2.60 -0.81

Frequencies (harmonic, cm-1): 35, 60, 71, 102, 106, 130, 138, 146, 157, 163, 183, 184, 194, 201, 205, 220, 292, 311, 343, 366, 423, 457, 490, 559, 577, 643, 673, 688, 701, 720, 735, 742, 759, 784, 818, 856, 867, 899, 940, 984, 993, 1020, 1054, 1055, 1064, 1140, 1180, 1188, 1238, 1288, 1292, 1299, 1333, 1360, 1397, 1420, 1451, 1458, 1462, 1464, 1469, 1471, 1474, 1480, 1490, 1497, 1541, 1623, 2982, 3028, 3031, 3045, 3056, 3064, 3106, 3112, 3116, 3121, 3123, 3133, 3163, 3170, 3174, 3672
Zero-point energy: 150.4 kcal/mol
Entropy at 298.15 K (vibrations below 60 cm^-1 counted as 60): 561.3 J/(mol K)
Rotational constants (GHz): 0.951, 0.313, 0.256